Bond dissociation enthalpy by substituent (calculated, gas phase, 298.15 K, ±2 kJ/mol):

| substituent | molecule | product | bond dissociation enthalpy (kJ/mol) |
| --- | --- | --- | --- |
| methyl | CCOC(=N)CC(C)C | CCO[C]=N + [CH2]C(C)C | 396 |
| isopropenyl | C=C(C)COC(=N)CC(C)C | C=C(C)CO[C]=N + [CH2]C(C)C | 397 |
| vinyl | C=CCOC(=N)CC(C)C | C=CCO[C]=N + [CH2]C(C)C | 397 |
| H | COC(=N)CC(C)C | CO[C]=N + [CH2]C(C)C | 397 |
| 4-nitrophenyl | CC(C)CC(=N)OCc1ccc([N+](=O)[O-])cc1 | [CH2]C(C)C + N=[C]OCc1ccc([N+](=O)[O-])cc1 | 398 |
| propargyl | C#CCCOC(=N)CC(C)C | C#CCCO[C]=N + [CH2]C(C)C | 398 |
| 4-methylphenyl | Cc1ccc(COC(=N)CC(C)C)cc1 | Cc1ccc(CO[C]=N)cc1 + [CH2]C(C)C | 399 |

| substituent | molecule | product | bond dissociation enthalpy (kJ/mol) |
| --- | --- | --- | --- |
| aminomethyl | NCc1c[nH]c2cc(C=O)ccc12 | NCc1c[nH]c2cc(C=O)[c]cc12 + [H] | 475 |
| tert-butyl | CC(C)(C)c1c[nH]c2cc(C=O)ccc12 | CC(C)(C)c1c[nH]c2cc(C=O)[c]cc12 + [H] | 475 |
| acetyl | CC(=O)c1c[nH]c2cc(C=O)ccc12 | CC(=O)c1c[nH]c2cc(C=O)[c]cc12 + [H] | 475 |
| methoxycarbonyl | COC(=O)c1c[nH]c2cc(C=O)ccc12 | COC(=O)c1c[nH]c2cc(C=O)[c]cc12 + [H] | 476 |
| isopropyl | CC(C)c1c[nH]c2cc(C=O)ccc12 | CC(C)c1c[nH]c2cc(C=O)[c]cc12 + [H] | 476 |
| benzyl | O=Cc1ccc2c(Cc3ccccc3)c[nH]c2c1 | O=Cc1[c]cc2c(Cc3ccccc3)c[nH]c2c1 + [H] | 476 |
| methyl | Cc1c[nH]c2cc(C=O)ccc12 | Cc1c[nH]c2cc(C=O)[c]cc12 + [H] | 476 |
| carbamoyl | NC(=O)c1c[nH]c2cc(C=O)ccc12 | NC(=O)c1c[nH]c2cc(C=O)[c]cc12 + [H] | 476 |
| dimethylamino | CN(C)c1c[nH]c2cc(C=O)ccc12 | CN(C)c1c[nH]c2cc(C=O)[c]cc12 + [H] | 476 |
| H | O=Cc1ccc2cc[nH]c2c1 | O=Cc1[c]cc2cc[nH]c2c1 + [H] | 476 |
| methylthio | CSc1c[nH]c2cc(C=O)ccc12 | CSc1c[nH]c2cc(C=O)[c]cc12 + [H] | 476 |
| carboxy | O=Cc1ccc2c(C(=O)O)c[nH]c2c1 | O=Cc1[c]cc2c(C(=O)O)c[nH]c2c1 + [H] | 476 |
| hydroxymethyl | O=Cc1ccc2c(CO)c[nH]c2c1 | O=Cc1[c]cc2c(CO)c[nH]c2c1 + [H] | 476 |
| formyl | O=Cc1ccc2c(C=O)c[nH]c2c1 | O=Cc1[c]cc2c(C=O)c[nH]c2c1 + [H] | 476 |
| mercapto | O=Cc1ccc2c(S)c[nH]c2c1 | O=Cc1[c]cc2c(S)c[nH]c2c1 + [H] | 476 |
| amino | Nc1c[nH]c2cc(C=O)ccc12 | Nc1c[nH]c2cc(C=O)[c]cc12 + [H] | 476 |
| acetoxy | CC(=O)Oc1c[nH]c2cc(C=O)ccc12 | CC(=O)Oc1c[nH]c2cc(C=O)[c]cc12 + [H] | 476 |
| methylsulfonyl | CS(=O)(=O)c1c[nH]c2cc(C=O)ccc12 | CS(=O)(=O)c1c[nH]c2cc(C=O)[c]cc12 + [H] | 477 |
| nitro | O=Cc1ccc2c([N+](=O)[O-])c[nH]c2c1 | O=Cc1[c]cc2c([N+](=O)[O-])c[nH]c2c1 + [H] | 477 |
| hydroxy | O=Cc1ccc2c(O)c[nH]c2c1 | O=Cc1[c]cc2c(O)c[nH]c2c1 + [H] | 477 |